# Calculated electron affinities of radicals (gas phase, 298.15 K, from a machine-learned potential, ±0.5 kcal/mol)

{"radical": "NCNC(=O)[C](N)C(=O)O", "anion": "NCNC(=O)[C-](N)C(=O)O", "electron_affinity_kcal_per_mol": 53.8}
{"radical": "NC[N]C(=O)C(N)C(=O)O", "anion": "NC[N-]C(=O)C(N)C(=O)O", "electron_affinity_kcal_per_mol": 88.2}